## Geometry and vibrations, computed (isolated molecules, Å, at the energy minimum)

### C=CO[C@@H](/C=C\C#N)OC, C7H9NO2

19
C=CO[C@@H](/C=C\C#N)OC C7H9NO2
H 0.748 1.588 1.167
O -0.387 0.657 -1.227
O -0.252 -1.597 -1.062
H -2.379 -0.548 0.094
H 0.832 -2.733 -2.329
C 0.608 2.243 0.322
H -0.056 2.584 -1.652
C -0.238 -0.431 -0.323
C 0.073 1.880 -0.843
H 0.708 -0.317 0.220
H -2.261 -0.494 2.524
H 0.928 3.267 0.425
H 0.987 -0.984 -2.612
H 1.810 -1.740 -1.224
C -1.363 -0.454 1.925
C -0.127 -0.376 2.640
C -1.421 -0.482 0.591
N 0.873 -0.300 3.220
C 0.917 -1.762 -1.854

Vibrational wavenumbers, cm⁻¹: 43, 79, 91, 124, 143, 172, 192, 250, 291, 343, 374, 491, 514, 572, 620, 680, 710, 770, 857, 918, 975, 990, 992, 1006, 1040, 1110, 1172, 1184, 1215, 1235, 1264, 1354, 1363, 1392, 1441, 1457, 1481, 1499, 1521, 1680, 1689, 2276, 3018, 3027, 3107, 3164, 3183, 3196, 3210, 3214, 3277
Zero-point energy: 94.3 kcal/mol
Entropy at 298.15 K (vibrations below 60 cm^-1 counted as 60): 429.7 J/(mol K)
Rotational constants (GHz): 1.585, 1.052, 0.815

### OC[C@@H](Cl)CB(O)O, C3H8BClO3

16
OC[C@@H](Cl)CB(O)O C3H8BClO3
Cl 0.177 1.214 2.534
H 0.518 -1.536 1.441
O -1.207 1.552 -0.337
O -0.768 -0.892 -1.701
O 0.779 -2.507 -1.004
C 0.625 0.534 0.915
H 1.712 0.484 0.926
H -1.620 1.793 0.497
H 0.561 2.534 0.130
H -1.261 -0.121 -1.393
B 0.005 -1.426 -0.716
H 0.633 1.258 -1.094
H -1.030 -0.794 1.090
C 0.011 -0.851 0.764
C 0.198 1.541 -0.136
H 0.668 -2.784 -1.917

Vibrational wavenumbers, cm⁻¹: 76, 88, 161, 171, 232, 269, 338, 378, 412, 469, 547, 622, 658, 689, 793, 809, 881, 892, 991, 1041, 1056, 1111, 1134, 1177, 1218, 1230, 1295, 1344, 1388, 1397, 1430, 1452, 1478, 1513, 3048, 3058, 3098, 3112, 3117, 3734, 3810, 3845
Zero-point energy: 79.4 kcal/mol
Entropy at 298.15 K (vibrations below 60 cm^-1 counted as 60): 389.5 J/(mol K)
Rotational constants (GHz): 2.724, 1.022, 0.814

### O=CC[C@@H]([SiH3])Cc1ccc([N+](=O)[O-])cc1, C10H13NO3Si

28
O=CC[C@@H]([SiH3])Cc1ccc([N+](=O)[O-])cc1 C10H13NO3Si
O 0.704 3.159 -1.186
H 4.154 1.469 1.081
C 0.627 2.169 -1.877
Si 3.076 2.105 0.291
C -0.111 -1.562 1.019
C 1.766 0.784 -0.073
H 0.874 -1.843 1.370
H 2.529 3.218 1.084
N -3.331 -3.205 0.124
H 0.110 2.209 -2.851
C -2.318 -2.169 0.357
H -0.850 -3.592 0.980
C 1.222 0.846 -1.499
H -1.921 1.168 0.173
H 3.663 2.603 -0.969
C -1.061 -2.549 0.805
O -4.429 -2.845 -0.273
C -2.649 -0.845 0.123
H 2.275 -0.179 0.029
H 0.184 1.826 0.975
O -3.014 -4.366 0.341
H 2.016 0.648 -2.229
H 1.098 0.717 1.979
C -1.681 0.127 0.345
H -3.640 -0.595 -0.222
C -0.405 -0.215 0.793
C 0.649 0.840 0.991
H 0.464 0.076 -1.681

Vibrational wavenumbers, cm⁻¹: 24, 31, 51, 60, 89, 125, 134, 167, 177, 193, 234, 298, 317, 361, 390, 404, 419, 504, 529, 610, 628, 640, 658, 690, 704, 730, 763, 791, 817, 855, 867, 871, 884, 941, 951, 955, 963, 981, 988, 998, 1035, 1074, 1094, 1121, 1134, 1173, 1197, 1207, 1235, 1259, 1322, 1336, 1345, 1364, 1386, 1387, 1415, 1447, 1451, 1496, 1534, 1584, 1648, 1654, 1772, 2228, 2248, 2275, 2945, 3014, 3031, 3038, 3049, 3098, 3179, 3182, 3232, 3233
Zero-point energy: 133.3 kcal/mol
Entropy at 298.15 K (vibrations below 60 cm^-1 counted as 60): 520.7 J/(mol K)
Rotational constants (GHz): 1.391, 0.230, 0.212

### C=C[C@@H]1C[C@@H](NC(C)=O)CCC1=O, C10H15NO2

28
C=C[C@@H]1C[C@@H](NC(C)=O)CCC1=O C10H15NO2
C -0.546 -0.201 -0.996
O -3.461 -0.300 0.943
H 0.059 0.514 -1.548
H 0.336 -0.655 1.740
C 3.805 0.418 -0.217
H 4.260 0.724 0.721
C -2.270 -0.426 0.764
C 0.373 -1.248 -0.322
H -0.755 1.058 0.709
H 0.258 -2.191 -0.859
C -0.011 -1.494 1.139
H 4.293 -0.484 -0.581
C 2.322 0.247 0.002
C -1.992 2.914 -0.637
H -1.155 3.288 -0.061
H -1.873 -2.500 0.682
C -2.261 1.611 -0.687
H -3.110 1.253 -1.259
H -2.598 3.635 -1.165
H -1.828 -1.829 2.297
H 2.403 -1.591 -0.860
H -1.192 -0.701 -1.721
O 1.646 1.113 0.535
H 0.500 -2.387 1.501
C -1.519 -1.646 1.269
N 1.788 -0.915 -0.449
H 3.956 1.219 -0.938
C -1.430 0.574 -0.003

Vibrational wavenumbers, cm⁻¹: 41, 50, 60, 76, 82, 118, 170, 210, 243, 257, 308, 331, 385, 407, 434, 452, 508, 543, 571, 598, 642, 656, 694, 794, 820, 854, 906, 935, 943, 987, 1001, 1012, 1020, 1050, 1060, 1083, 1117, 1137, 1152, 1171, 1204, 1230, 1250, 1283, 1295, 1320, 1340, 1345, 1360, 1363, 1380, 1406, 1412, 1458, 1468, 1480, 1491, 1496, 1511, 1558, 1695, 1736, 1772, 3031, 3034, 3054, 3057, 3058, 3059, 3103, 3112, 3118, 3140, 3142, 3151, 3162, 3236, 3666
Zero-point energy: 149.9 kcal/mol
Entropy at 298.15 K (vibrations below 60 cm^-1 counted as 60): 488.5 J/(mol K)
Rotational constants (GHz): 1.241, 0.560, 0.434

### COC(=O)CCCCCC=O, C8H14O3

25
COC(=O)CCCCCC=O C8H14O3
O 0.404 1.672 2.502
H -2.277 -0.188 -1.618
H -2.285 2.245 -0.245
C 2.592 -2.680 0.111
O 1.227 -2.668 -0.322
H 3.245 -2.342 -0.689
C -0.224 2.465 0.319
H -0.747 -0.067 0.994
H 1.753 2.551 1.308
O 1.435 -0.457 -0.623
C -1.325 -0.157 -1.086
H -1.980 2.090 1.478
C 0.765 -1.460 -0.673
H -0.639 -1.912 -2.168
H 2.718 -2.031 0.973
C -1.596 1.828 0.493
C -0.664 -1.525 -1.147
H -2.473 -0.126 0.733
H 0.280 2.120 -0.587
H -0.688 0.549 -1.618
C 0.716 2.204 1.463
H -1.198 -2.262 -0.547
H -0.296 3.553 0.223
C -1.547 0.308 0.353
H 2.805 -3.710 0.371

Vibrational wavenumbers, cm⁻¹: 15, 36, 49, 90, 132, 158, 176, 186, 201, 260, 284, 325, 355, 398, 516, 595, 656, 664, 710, 770, 845, 849, 895, 932, 967, 1010, 1019, 1051, 1093, 1112, 1120, 1186, 1189, 1206, 1218, 1242, 1259, 1293, 1334, 1345, 1379, 1396, 1404, 1416, 1422, 1454, 1470, 1481, 1488, 1496, 1497, 1507, 1509, 1779, 1784, 2930, 3025, 3041, 3044, 3048, 3055, 3066, 3070, 3082, 3096, 3098, 3107, 3149, 3181
Zero-point energy: 134.7 kcal/mol
Entropy at 298.15 K (vibrations below 60 cm^-1 counted as 60): 467.2 J/(mol K)
Rotational constants (GHz): 1.548, 0.671, 0.531